Computed forces (±0.009 eV/Å), one bond to hydrogen stretched or pressed. Atoms in the order of the SMILES, hydrogens last

molecule                              bond     relaxed length (Å)  length (Å)  force on H, away from its neighbour (eV/Å)  energy above the relaxed shape (eV)
CN(C)[C@@H]1COC(=O)[C@H]1[SiH3]       C3–H16   1.089               1.002       3.698                                       0.147
CP(C)/C=C/[C@@H](Br)C=O               C3–H14   1.089               1.198       -2.656                                      0.161
COC/C(=N\CF)OC                        C3–H13   1.090               1.002       3.700                                       0.148
CN(/C=C\CO)C[S@@](C)=O                C9–H22   1.087               1.196       -2.704                                      0.163
NC(=O)/C(O)=C/C(=O)CO                 O10–H17  0.967               1.160       -4.895                                      0.596
O=C(O)CC(O)(O)c1ccc([N+](=O)[O-])cc1  C4–H18   1.087               1.195       -2.710                                      0.163
COC(=O)C=C=CCC(=O)O                   C1–H13   1.084               0.997       3.819                                       0.151
COC[C@@H](F)OC(C)=O                   C4–H15   1.088               1.196       -2.711                                      0.164